# Bond lengths and angles of CP(C)[C@H](Br)CCCF (computed, gas phase, atoms numbered as in the SMILES, hydrogens last)

| bond | length (Å) |
| --- | --- |
| C1-P2 | 1.831 |
| P2-C3 | 1.829 |
| P2-C4 | 1.846 |
| C4-Br5 | 1.978 |
| C4-C6 | 1.521 |
| C6-C7 | 1.522 |
| C7-C8 | 1.507 |
| C8-F9 | 1.392 |
| C1-H10 | 1.090 |
| C1-H11 | 1.090 |
| C1-H12 | 1.089 |
| C3-H13 | 1.089 |
| C3-H14 | 1.089 |
| C3-H15 | 1.090 |
| C4-H16 | 1.090 |
| C6-H17 | 1.093 |
| C6-H18 | 1.093 |
| C7-H19 | 1.091 |
| C7-H20 | 1.092 |
| C8-H21 | 1.089 |
| C8-H22 | 1.091 |

| angle | value (degrees) |
| --- | --- |
| C1-P2-C3 | 100.2 |
| C1-P2-C4 | 101.8 |
| C3-P2-C4 | 101.4 |
| P2-C4-Br5 | 114.9 |
| P2-C4-C6 | 111.8 |
| Br5-C4-C6 | 109.3 |
| C4-C6-C7 | 114.1 |
| C6-C7-C8 | 112.1 |
| C7-C8-F9 | 110.0 |